Relaxed molecules: calculated positions (Å); atoms in the order of the SMILES, hydrogens last

| atom | x (Å) | y (Å) | z (Å) |
| --- | --- | --- | --- |
| O1 | 1.904 | -0.357 | -2.185 |
| C2 | 0.677 | -0.491 | -2.896 |
| C3 | -0.428 | -0.752 | -1.894 |
| C4 | -0.151 | -1.994 | -1.011 |
| C5 | 0.105 | -1.443 | 0.391 |
| C6 | -0.827 | -0.227 | 0.460 |
| C7 | -0.583 | 0.679 | 1.625 |
| C8 | 0.404 | 1.611 | 1.805 |
| C9 | 0.350 | 2.245 | 3.077 |
| C10 | -0.679 | 1.786 | 3.847 |
| S11 | -1.579 | 0.585 | 3.025 |
| C12 | -0.612 | 0.422 | -0.911 |
| H13 | 2.608 | -0.220 | -2.819 |
| H14 | 0.737 | -1.323 | -3.604 |
| H15 | 0.461 | 0.425 | -3.458 |
| H16 | -1.343 | -0.905 | -2.469 |
| H17 | -1.029 | -2.640 | -0.997 |
| H18 | 0.687 | -2.580 | -1.385 |
| H19 | 1.137 | -1.096 | 0.477 |
| H20 | -0.083 | -2.164 | 1.184 |
| H21 | -1.857 | -0.596 | 0.515 |
| H22 | 1.147 | 1.835 | 1.054 |
| H23 | 1.040 | 3.009 | 3.400 |
| H24 | -0.957 | 2.093 | 4.841 |
| H25 | 0.303 | 1.014 | -0.883 |
| H26 | -1.432 | 1.084 | -1.190 |

Bonds of each atom but hydrogen, with their lengths:
O1: C2 1.424, H13 0.957
C2: O1 1.424, C3 1.514, H14 1.094, H15 1.096
C3: C2 1.514, C4 1.549, C12 1.542, H16 1.091
C4: C3 1.549, C5 1.528, H17 1.090, H18 1.089
C5: C4 1.528, C6 1.534, H19 1.092, H20 1.088
C6: C5 1.534, C7 1.496, C12 1.532, H21 1.095
C7: C6 1.496, C8 1.369, S11 1.721
C8: C7 1.369, C9 1.422, H22 1.080
C9: C8 1.422, C10 1.365, H23 1.079
C10: C9 1.365, S11 1.711, H24 1.077
S11: C7 1.721, C10 1.711
C12: C3 1.542, C6 1.532, H25 1.090, H26 1.090

Aromatic bonds: C7:C8, C7:S11, C8:C9, C9:C10, C10:S11

C6 [C@@H]: H21, C7, C12 clockwise seen from C5

SMILES: OC[C@H]1CC[C@@H](c2cccs2)C1

| atom | x (Å) | y (Å) | z (Å) |
| --- | --- | --- | --- |
| C1 | -2.962 | -1.289 | 1.118 |
| C2 | -1.763 | -1.393 | 1.165 |
| C3 | -0.303 | -1.472 | 1.202 |
| C4 | 0.356 | -0.183 | 0.706 |
| C5 | 0.033 | 0.149 | -0.736 |
| Cl6 | 0.746 | -1.108 | -1.816 |
| C7 | 0.530 | 1.522 | -1.179 |
| N8 | 1.956 | 1.771 | -1.084 |
| H9 | -4.021 | -1.215 | 1.084 |
| H10 | 0.017 | -1.672 | 2.225 |
| H11 | 0.029 | -2.311 | 0.591 |
| H12 | 1.436 | -0.268 | 0.828 |
| H13 | 0.013 | 0.653 | 1.321 |
| H14 | -1.041 | 0.085 | -0.902 |
| H15 | 0.009 | 2.263 | -0.570 |
| H16 | 0.223 | 1.682 | -2.211 |
| H17 | 2.466 | 1.076 | -1.615 |
| H18 | 2.276 | 1.710 | -0.127 |

Bonds of each atom but hydrogen, with their lengths:
C1: C2 1.204, H9 1.062
C2: C1 1.204, C3 1.463
C3: C2 1.463, C4 1.530, H10 1.090, H11 1.090
C4: C3 1.530, C5 1.515, H12 1.090, H13 1.093
C5: C4 1.515, Cl6 1.804, C7 1.526, H14 1.089
Cl6: C5 1.804
C7: C5 1.526, N8 1.451, H15 1.092, H16 1.089
N8: C7 1.451, H17 1.012, H18 1.011

Triple bond: C1#C2

C5 [C@H]: H14, Cl6, C7 anticlockwise seen from C4

SMILES: C#CCC[C@H](Cl)CN

| atom | x (Å) | y (Å) | z (Å) |
| --- | --- | --- | --- |
| C1 | 0.676 | -2.290 | -0.814 |
| O2 | 0.115 | -3.303 | -0.004 |
| C3 | -0.627 | -2.770 | 1.079 |
| C4 | 0.256 | -2.107 | 2.091 |
| C5 | 0.245 | -0.813 | 2.428 |
| C6 | -0.643 | 0.238 | 1.904 |
| C7 | -0.890 | 1.468 | 2.750 |
| C8 | -0.039 | 1.568 | 1.523 |
| C9 | -0.567 | 2.273 | 0.297 |
| C10 | -0.112 | 1.634 | -0.991 |
| C11 | 1.248 | 1.495 | -1.277 |
| C12 | 1.669 | 0.889 | -2.454 |
| C13 | 0.734 | 0.416 | -3.371 |
| C14 | -0.621 | 0.553 | -3.099 |
| C15 | -1.037 | 1.155 | -1.915 |
| H16 | -0.099 | -1.626 | -1.211 |
| H17 | 1.397 | -1.682 | -0.261 |
| H18 | 1.180 | -2.785 | -1.638 |
| H19 | -1.388 | -2.079 | 0.701 |
| H20 | -1.137 | -3.623 | 1.526 |
| H21 | 0.992 | -2.754 | 2.554 |
| H22 | 0.972 | -0.472 | 3.160 |
| H23 | -1.468 | -0.079 | 1.282 |
| H24 | -0.408 | 1.505 | 3.715 |
| H25 | -1.875 | 1.909 | 2.714 |
| H26 | 1.028 | 1.651 | 1.688 |
| H27 | -0.260 | 3.322 | 0.322 |
| H28 | -1.659 | 2.268 | 0.329 |
| H29 | 1.983 | 1.861 | -0.572 |
| H30 | 2.725 | 0.789 | -2.659 |
| H31 | 1.061 | -0.055 | -4.287 |
| H32 | -1.356 | 0.188 | -3.804 |
| H33 | -2.096 | 1.257 | -1.708 |

Bonds of each atom but hydrogen, with their lengths:
C1: O2 1.413, H16 1.095, H17 1.093, H18 1.085
O2: C1 1.413, C3 1.417
C3: O2 1.417, C4 1.498, H19 1.095, H20 1.090
C4: C3 1.498, C5 1.337, H21 1.084
C5: C4 1.337, C6 1.472, H22 1.087
C6: C5 1.472, C7 1.513, C8 1.510, H23 1.081
C7: C6 1.513, C8 1.497, H24 1.079, H25 1.080
C8: C6 1.510, C7 1.497, C9 1.510, H26 1.083
C9: C8 1.510, C10 1.508, H27 1.093, H28 1.092
C10: C9 1.508, C11 1.397, C15 1.392
C11: C10 1.397, C12 1.389, H29 1.082
C12: C11 1.389, C13 1.392, H30 1.080
C13: C12 1.392, C14 1.389, H31 1.081
C14: C13 1.389, C15 1.392, H32 1.082
C15: C10 1.392, C14 1.392, H33 1.084

Double bond: C4=C5
Aromatic bonds: C10:C11, C10:C15, C11:C12, C12:C13, C13:C14, C14:C15

C4=C5 Z: C3 and C6 on the same side

SMILES: COC/C=C\[C@H]1C[C@@H]1Cc1ccccc1

| atom | x (Å) | y (Å) | z (Å) |
| --- | --- | --- | --- |
| N1 | -2.235 | 2.280 | 2.592 |
| C2 | -1.782 | 1.624 | 1.754 |
| C3 | -1.173 | 0.796 | 0.708 |
| C4 | -0.315 | -0.302 | 1.370 |
| C5 | 0.230 | -1.272 | 0.358 |
| C6 | -0.581 | -2.289 | -0.148 |
| C7 | -0.098 | -3.172 | -1.107 |
| C8 | 1.207 | -3.047 | -1.575 |
| C9 | 2.022 | -2.038 | -1.076 |
| C10 | 1.535 | -1.157 | -0.116 |
| C11 | -0.368 | 1.642 | -0.259 |
| C12 | 0.496 | 2.760 | 0.245 |
| C13 | -0.739 | 3.062 | -0.563 |
| H14 | -1.992 | 0.319 | 0.163 |
| H15 | 0.501 | 0.180 | 1.908 |
| H16 | -0.925 | -0.831 | 2.103 |
| H17 | -1.594 | -2.397 | 0.220 |
| H18 | -0.736 | -3.959 | -1.483 |
| H19 | 1.585 | -3.736 | -2.316 |
| H20 | 3.038 | -1.938 | -1.433 |
| H21 | 2.172 | -0.371 | 0.269 |
| H22 | 0.030 | 1.064 | -1.082 |
| H23 | 1.460 | 2.902 | -0.218 |
| H24 | 0.453 | 2.988 | 1.300 |
| H25 | -1.577 | 3.489 | -0.032 |
| H26 | -0.614 | 3.404 | -1.578 |

Bonds of each atom but hydrogen, with their lengths:
N1: C2 1.157
C2: N1 1.157, C3 1.466
C3: C2 1.466, C4 1.543, C11 1.516, H14 1.093
C4: C3 1.543, C5 1.504, H15 1.090, H16 1.091
C5: C4 1.504, C6 1.396, C10 1.393
C6: C5 1.396, C7 1.390, H17 1.083
C7: C6 1.390, C8 1.392, H18 1.081
C8: C7 1.392, C9 1.390, H19 1.080
C9: C8 1.390, C10 1.391, H20 1.082
C10: C5 1.393, C9 1.391, H21 1.082
C11: C3 1.516, C12 1.500, C13 1.499, H22 1.082
C12: C11 1.500, C13 1.506, H23 1.079, H24 1.080
C13: C11 1.499, C12 1.506, H25 1.080, H26 1.078

Triple bond: N1#C2
Aromatic bonds: C5:C6, C5:C10, C6:C7, C7:C8, C8:C9, C9:C10

C3 [C@H]: H14, C4, C11 anticlockwise seen from C2

SMILES: N#C[C@H](Cc1ccccc1)C1CC1